Conformers (computed, isolated molecules, atoms numbered as in the SMILES, hydrogens last, from a machine-learned potential, ±0.004 eV):

C=C([C@@H]1CC[C@H](N)N1CCl)N(C)[C@@H]1SCC[C@@]1(N)[C@H](C)CN:

conformer: shape | relative energy (eV)
1: C1-C2-C3-C4 100°; C5-C6-N7-H31 -40°; C6-N8-C9-Cl10 73°; C1-C2-N11-C12 -18°; C2-N11-C13-S14 73°; hydrogen bond N22-H···N18 2.23 Å | 0.000
2: C1-C2-C3-C4 82°; C5-C6-N7-H31 82°; C6-N8-C9-Cl10 69°; C1-C2-N11-C12 -13°; C2-N11-C13-S14 -112° | 0.007
3: C1-C2-C3-C4 95°; C5-C6-N7-H31 -40°; C6-N8-C9-Cl10 69°; C1-C2-N11-C12 21°; C2-N11-C13-S14 -106° | 0.020
4: C1-C2-C3-C4 101°; C5-C6-N7-H31 -41°; C6-N8-C9-Cl10 71°; C1-C2-N11-C12 -12°; C2-N11-C13-S14 71°; hydrogen bond N22-H···N18 2.22 Å | 0.102
5: C1-C2-C3-C4 92°; C5-C6-N7-H31 -60°; C6-N8-C9-Cl10 67°; C1-C2-N11-C12 -22°; C2-N11-C13-S14 78° | 0.137

C=C[C@@H](O)S/C=C/C#CC:

1: C1-C2-C3-O4 -6°; C2-C3-O4-H15 169°; C2-C3-S5-C6 -61°; C3-S5-C6-C7 -161° | 0.000
2: C1-C2-C3-O4 -5°; C2-C3-O4-H15 172°; C2-C3-S5-C6 -60°; C3-S5-C6-C7 177° | 0.003
3: C1-C2-C3-O4 2°; C2-C3-O4-H15 66°; C2-C3-S5-C6 171°; C3-S5-C6-C7 -155° | 0.009
4: C1-C2-C3-O4 124°; C2-C3-O4-H15 174°; C2-C3-S5-C6 -62°; C3-S5-C6-C7 150° | 0.051
5: C1-C2-C3-O4 118°; C2-C3-O4-H15 65°; C2-C3-S5-C6 178°; C3-S5-C6-C7 -156° | 0.055

C#CC[Si@@](C)(CN)[C@@H]1CN[C@@H]2CCO[C@H](C#C)[C@@]2(Cl)C1:

1: C2-C3-Si4-C5 -172°; C3-Si4-C6-N7 -45°; Si4-C6-N7-H29 73°; C3-Si4-C8-C9 45° | 0.000
2: C2-C3-Si4-C5 174°; C3-Si4-C6-N7 168°; Si4-C6-N7-H29 173°; C3-Si4-C8-C9 164° | 0.003
3: C2-C3-Si4-C5 -65°; C3-Si4-C6-N7 -76°; Si4-C6-N7-H29 60°; C3-Si4-C8-C9 56° | 0.015
4: C2-C3-Si4-C5 60°; C3-Si4-C6-N7 74°; Si4-C6-N7-H29 -62°; C3-Si4-C8-C9 -74°; hydrogen bond N10-H···N7 2.24 Å | 0.016
5: C2-C3-Si4-C5 50°; C3-Si4-C6-N7 -169°; Si4-C6-N7-H29 172°; C3-Si4-C8-C9 -180° | 0.091

C#CC[Si@@](C)(CN)[C@@H]1CN[C@@H]2CCO[C@H](C#C)[C@]2(Cl)C1:

1: C2-C3-Si4-C5 -65°; C3-Si4-C6-N7 60°; Si4-C6-N7-H29 -179°; C3-Si4-C8-C9 -55°; hydrogen bond N10-H···N7 2.25 Å | 0.000
2: C2-C3-Si4-C5 -167°; C3-Si4-C6-N7 73°; Si4-C6-N7-H29 -63°; C3-Si4-C8-C9 -45° | 0.010
3: C2-C3-Si4-C5 -51°; C3-Si4-C6-N7 70°; Si4-C6-N7-H29 -171°; C3-Si4-C8-C9 83° | 0.021
4: C2-C3-Si4-C5 63°; C3-Si4-C6-N7 -65°; Si4-C6-N7-H29 -66°; C3-Si4-C8-C9 -51° | 0.022
5: C2-C3-Si4-C5 175°; C3-Si4-C6-N7 -168°; Si4-C6-N7-H29 -176°; C3-Si4-C8-C9 -177° | 0.052

C#CC[Si@@](C)(CN)[C@@H]1CN[C@H]2CCO[C@@H](C#C)[C@@]2(Cl)C1:

1: C2-C3-Si4-C5 67°; C3-Si4-C6-N7 61°; Si4-C6-N7-H29 68°; C3-Si4-C8-C9 -39°; Si4 on C8 equatorial; C12 on C11 equatorial; C15 on C18 axial; Cl19 on C18 equatorial; N10 on C11 axial; C16 on C15 axial; Cl19 on C18 axial; C20 on C18 equatorial | 0.000
2: C2-C3-Si4-C5 -60°; C3-Si4-C6-N7 -76°; Si4-C6-N7-H29 58°; C3-Si4-C8-C9 63°; Si4 on C8 equatorial; C12 on C11 equatorial; C15 on C18 axial; Cl19 on C18 equatorial; N10 on C11 axial; C16 on C15 axial; Cl19 on C18 axial; C20 on C18 equatorial | 0.026
3: C2-C3-Si4-C5 -63°; C3-Si4-C6-N7 -72°; Si4-C6-N7-H29 -62°; C3-Si4-C8-C9 180°; Si4 on C8 equatorial; C12 on C11 equatorial; C15 on C18 axial; Cl19 on C18 equatorial; N10 on C11 axial; C16 on C15 axial; Cl19 on C18 axial; C20 on C18 equatorial | 0.078
4: C2-C3-Si4-C5 -169°; C3-Si4-C6-N7 69°; Si4-C6-N7-H29 -48°; C3-Si4-C8-C9 -46°; Si4 on C8 equatorial; C12 on C11 equatorial; C15 on C18 axial; Cl19 on C18 equatorial; N10 on C11 axial; C16 on C15 axial; Cl19 on C18 axial; C20 on C18 equatorial | 0.093
5: C2-C3-Si4-C5 50°; C3-Si4-C6-N7 -166°; Si4-C6-N7-H29 63°; C3-Si4-C8-C9 -164°; hydrogen bond N10-H···O14 2.24 Å | 0.101

C#CC[Si@@](C)(CN)[C@@H]1CN[C@H]2CCO[C@H](C#C)[C@@]2(Cl)C1:

1: C2-C3-Si4-C5 -68°; C3-Si4-C6-N7 43°; Si4-C6-N7-H29 174°; C3-Si4-C8-C9 -61°; Si4 on C8 equatorial; C12 on C11 equatorial; C15 on C18 axial; Cl19 on C18 equatorial; N10 on C11 axial; C16 on C15 equatorial; Cl19 on C18 axial; C20 on C18 equatorial | 0.000
2: C2-C3-Si4-C5 175°; C3-Si4-C6-N7 -67°; Si4-C6-N7-H29 172°; C3-Si4-C8-C9 41°; Si4 on C8 equatorial; C12 on C11 equatorial; C15 on C18 axial; Cl19 on C18 equatorial; N10 on C11 axial; C16 on C15 equatorial; Cl19 on C18 axial; C20 on C18 equatorial | 0.020
3: C2-C3-Si4-C5 171°; C3-Si4-C6-N7 66°; Si4-C6-N7-H29 -50°; C3-Si4-C8-C9 -179°; Si4 on C8 equatorial; C12 on C11 equatorial; C15 on C18 axial; Cl19 on C18 equatorial; N10 on C11 axial; C16 on C15 equatorial; Cl19 on C18 axial; C20 on C18 equatorial | 0.066
4: C2-C3-Si4-C5 -62°; C3-Si4-C6-N7 178°; Si4-C6-N7-H29 170°; C3-Si4-C8-C9 -74°; Si4 on C8 equatorial; C12 on C11 equatorial; C15 on C18 axial; Cl19 on C18 equatorial; N10 on C11 axial; C16 on C15 equatorial; Cl19 on C18 axial; C20 on C18 equatorial | 0.072
5: C2-C3-Si4-C5 -59°; C3-Si4-C6-N7 -74°; Si4-C6-N7-H29 -63°; C3-Si4-C8-C9 -62°; Si4 on C8 equatorial; C12 on C11 equatorial; C15 on C18 axial; Cl19 on C18 equatorial; N10 on C11 axial; C16 on C15 equatorial; Cl19 on C18 axial; C20 on C18 equatorial | 0.101